Bond lengths and angles of CC(C)[C@@H]1C[C@@H]1C(N)=O (computed, isolated molecules, atoms numbered as in the SMILES, hydrogens last)

bond: length (Å)
- C1-C2: 1.524
- C2-C3: 1.524
- C2-C4: 1.508
- C4-C5: 1.489
- C5-C6: 1.508
- C6-C7: 1.488
- C7-N8: 1.364
- C7=O9: 1.218
- C6-C4: 1.522

angle: value (degrees)
- C1-C2-C3: 111.2
- C1-C2-C4: 109.6
- C3-C2-C4: 110.5
- C2-C4-C5: 121.5
- C2-C4-C6: 122.2
- C5-C4-C6: 60.1
- C4-C5-C6: 61.0
- C5-C6-C7: 117.9
- C5-C6-C4: 58.9
- C7-C6-C4: 119.4
- C6-C7-N8: 114.5
- C6-C7-O9: 123.7
- N8-C7-O9: 121.7